**Bond dissociation enthalpies (calculated, gas phase, 298.15 K, ±0.5 kcal/mol)**

**CC(=O)Oc1cc(S)ccn1**

{"bond": "C-H", "radicals_formed": "CC(=O)Oc1cc(S)[c]cn1 + [H] (hydrogen atom)", "bond_dissociation_enthalpy_kcal_per_mol": 114.5}
{"bond": "C-H", "radicals_formed": "CC(=O)Oc1[c]c(S)ccn1 + [H] (hydrogen atom)", "bond_dissociation_enthalpy_kcal_per_mol": 113.4}
{"bond": "C-H", "radicals_formed": "CC(=O)Oc1cc(S)c[c]n1 + [H] (hydrogen atom)", "bond_dissociation_enthalpy_kcal_per_mol": 108.3}
{"bond": "C-H", "radicals_formed": "[CH2]C(=O)Oc1cc(S)ccn1 + [H] (hydrogen atom)", "bond_dissociation_enthalpy_kcal_per_mol": 98.7}
{"bond": "C-O", "radicals_formed": "CC([O])=O + Sc1c[c]ncc1", "bond_dissociation_enthalpy_kcal_per_mol": 98.1}
{"bond": "C-C", "radicals_formed": "[CH3] (methyl radical) + O=[C]Oc1cc(S)ccn1", "bond_dissociation_enthalpy_kcal_per_mol": 92.4}
{"bond": "C-S", "radicals_formed": "CC(=O)Oc1c[c]ccn1 + [SH] (sulfanyl radical)", "bond_dissociation_enthalpy_kcal_per_mol": 88.2}
{"bond": "S-H", "radicals_formed": "CC(=O)Oc1cc([S])ccn1 + [H] (hydrogen atom)", "bond_dissociation_enthalpy_kcal_per_mol": 84.3}
{"bond": "C-O", "radicals_formed": "C[C]=O (acetyl radical) + [O]c1cc(S)ccn1", "bond_dissociation_enthalpy_kcal_per_mol": 81.0}

**CC(=O)Oc1cc([N+](=O)[O-])ccn1**

{"bond": "C-H", "radicals_formed": "CC(=O)Oc1cc([N+](=O)[O-])[c]cn1 + [H] (hydrogen atom)", "bond_dissociation_enthalpy_kcal_per_mol": 117.2}
{"bond": "C-H", "radicals_formed": "CC(=O)Oc1[c]c([N+](=O)[O-])ccn1 + [H] (hydrogen atom)", "bond_dissociation_enthalpy_kcal_per_mol": 116.5}
{"bond": "C-H", "radicals_formed": "CC(=O)Oc1cc([N+](=O)[O-])c[c]n1 + [H] (hydrogen atom)", "bond_dissociation_enthalpy_kcal_per_mol": 109.4}
{"bond": "C-H", "radicals_formed": "[CH2]C(=O)Oc1cc([N+](=O)[O-])ccn1 + [H] (hydrogen atom)", "bond_dissociation_enthalpy_kcal_per_mol": 98.6}
{"bond": "C-O", "radicals_formed": "CC([O])=O + O=[N+]([O-])c1c[c]ncc1", "bond_dissociation_enthalpy_kcal_per_mol": 98.5}
{"bond": "C-C", "radicals_formed": "[CH3] (methyl radical) + O=[C]Oc1cc([N+](=O)[O-])ccn1", "bond_dissociation_enthalpy_kcal_per_mol": 93.4}
{"bond": "C-O", "radicals_formed": "C[C]=O (acetyl radical) + [O]c1cc([N+](=O)[O-])ccn1", "bond_dissociation_enthalpy_kcal_per_mol": 82.1}
{"bond": "C-N", "radicals_formed": "CC(=O)Oc1c[c]ccn1 + O=[N+][O-]", "bond_dissociation_enthalpy_kcal_per_mol": 70.2}

**CC(=O)Oc1ccnc(Br)c1**

{"bond": "C-H", "radicals_formed": "CC(=O)Oc1[c]c(Br)ncc1 + [H] (hydrogen atom)", "bond_dissociation_enthalpy_kcal_per_mol": 114.5}
{"bond": "C-H", "radicals_formed": "CC(=O)Oc1[c]cnc(Br)c1 + [H] (hydrogen atom)", "bond_dissociation_enthalpy_kcal_per_mol": 114.5}
{"bond": "C-H", "radicals_formed": "CC(=O)Oc1c[c]nc(Br)c1 + [H] (hydrogen atom)", "bond_dissociation_enthalpy_kcal_per_mol": 108.7}
{"bond": "C-O", "radicals_formed": "CC([O])=O + Brc1c[c]ccn1", "bond_dissociation_enthalpy_kcal_per_mol": 99.5}
{"bond": "C-H", "radicals_formed": "[CH2]C(=O)Oc1ccnc(Br)c1 + [H] (hydrogen atom)", "bond_dissociation_enthalpy_kcal_per_mol": 98.5}
{"bond": "C-C", "radicals_formed": "[CH3] (methyl radical) + O=[C]Oc1ccnc(Br)c1", "bond_dissociation_enthalpy_kcal_per_mol": 93.9}
{"bond": "C-O", "radicals_formed": "C[C]=O (acetyl radical) + [O]c1ccnc(Br)c1", "bond_dissociation_enthalpy_kcal_per_mol": 82.4}
{"bond": "C-Br", "radicals_formed": "CC(=O)Oc1c[c]ncc1 + [Br] (bromine atom)", "bond_dissociation_enthalpy_kcal_per_mol": 77.5}

**CC(=O)Oc1ccnc(C(=O)O)c1**

{"bond": "C-H", "radicals_formed": "CC(=O)Oc1[c]c(C(=O)O)ncc1 + [H] (hydrogen atom)", "bond_dissociation_enthalpy_kcal_per_mol": 117.9}
{"bond": "C-H", "radicals_formed": "CC(=O)Oc1[c]cnc(C(=O)O)c1 + [H] (hydrogen atom)", "bond_dissociation_enthalpy_kcal_per_mol": 114.3}
{"bond": "C-O", "radicals_formed": "CC(=O)Oc1ccnc([C]=O)c1 + [OH] (hydroxyl radical)", "bond_dissociation_enthalpy_kcal_per_mol": 113.2}
{"bond": "O-H", "radicals_formed": "CC(=O)Oc1ccnc(C([O])=O)c1 + [H] (hydrogen atom)", "bond_dissociation_enthalpy_kcal_per_mol": 113.1}
{"bond": "C-H", "radicals_formed": "CC(=O)Oc1c[c]nc(C(=O)O)c1 + [H] (hydrogen atom)", "bond_dissociation_enthalpy_kcal_per_mol": 109.6}
{"bond": "C-C", "radicals_formed": "CC(=O)Oc1c[c]ncc1 + O=[C]O", "bond_dissociation_enthalpy_kcal_per_mol": 103.0}
{"bond": "C-O", "radicals_formed": "CC([O])=O + O=C(O)c1c[c]ccn1", "bond_dissociation_enthalpy_kcal_per_mol": 100.2}
{"bond": "C-H", "radicals_formed": "[CH2]C(=O)Oc1ccnc(C(=O)O)c1 + [H] (hydrogen atom)", "bond_dissociation_enthalpy_kcal_per_mol": 98.5}
{"bond": "C-C", "radicals_formed": "[CH3] (methyl radical) + O=[C]Oc1ccnc(C(=O)O)c1", "bond_dissociation_enthalpy_kcal_per_mol": 94.4}
{"bond": "C-O", "radicals_formed": "C[C]=O (acetyl radical) + [O]c1ccnc(C(=O)O)c1", "bond_dissociation_enthalpy_kcal_per_mol": 83.9}

**CC(=O)Oc1ccnc(C(C)C)c1**

{"bond": "C-H", "radicals_formed": "CC(=O)Oc1[c]cnc(C(C)C)c1 + [H] (hydrogen atom)", "bond_dissociation_enthalpy_kcal_per_mol": 114.2}
{"bond": "C-H", "radicals_formed": "CC(=O)Oc1[c]c(C(C)C)ncc1 + [H] (hydrogen atom)", "bond_dissociation_enthalpy_kcal_per_mol": 113.1}
{"bond": "C-H", "radicals_formed": "CC(=O)Oc1c[c]nc(C(C)C)c1 + [H] (hydrogen atom)", "bond_dissociation_enthalpy_kcal_per_mol": 107.1}
{"bond": "C-H", "radicals_formed": "[CH2]C(C)c1cc(OC(C)=O)ccn1 + [H] (hydrogen atom)", "bond_dissociation_enthalpy_kcal_per_mol": 102.1}
{"bond": "C-O", "radicals_formed": "CC([O])=O + CC(C)c1c[c]ccn1", "bond_dissociation_enthalpy_kcal_per_mol": 99.5}
{"bond": "C-H", "radicals_formed": "[CH2]C(=O)Oc1ccnc(C(C)C)c1 + [H] (hydrogen atom)", "bond_dissociation_enthalpy_kcal_per_mol": 98.5}
{"bond": "C-C", "radicals_formed": "CC(=O)Oc1c[c]ncc1 + C[CH]C (isopropyl radical)", "bond_dissociation_enthalpy_kcal_per_mol": 98.5}
{"bond": "C-C", "radicals_formed": "[CH3] (methyl radical) + CC(C)c1cc(O[C]=O)ccn1", "bond_dissociation_enthalpy_kcal_per_mol": 93.1}
{"bond": "C-H", "radicals_formed": "C[C](C)c1cc(OC(C)=O)ccn1 + [H] (hydrogen atom)", "bond_dissociation_enthalpy_kcal_per_mol": 86.6}
{"bond": "C-O", "radicals_formed": "C[C]=O (acetyl radical) + CC(C)c1cc([O])ccn1", "bond_dissociation_enthalpy_kcal_per_mol": 81.1}
{"bond": "C-C", "radicals_formed": "C[CH]c1cc(OC(C)=O)ccn1 + [CH3] (methyl radical)", "bond_dissociation_enthalpy_kcal_per_mol": 77.4}

**CC(=O)Oc1ccnc(Cc2ccccc2)c1**

{"bond": "C-H", "radicals_formed": "CC(=O)Oc1[c]cnc(Cc2ccccc2)c1 + [H] (hydrogen atom)", "bond_dissociation_enthalpy_kcal_per_mol": 114.2}
{"bond": "C-H", "radicals_formed": "CC(=O)Oc1[c]c(Cc2ccccc2)ncc1 + [H] (hydrogen atom)", "bond_dissociation_enthalpy_kcal_per_mol": 113.3}
{"bond": "C-H", "radicals_formed": "CC(=O)Oc1ccnc(Cc2cc[c]cc2)c1 + [H] (hydrogen atom)", "bond_dissociation_enthalpy_kcal_per_mol": 112.8}
{"bond": "C-H", "radicals_formed": "CC(=O)Oc1ccnc(Cc2[c]cccc2)c1 + [H] (hydrogen atom)", "bond_dissociation_enthalpy_kcal_per_mol": 112.5}
{"bond": "C-H", "radicals_formed": "CC(=O)Oc1ccnc(Cc2c[c]ccc2)c1 + [H] (hydrogen atom)", "bond_dissociation_enthalpy_kcal_per_mol": 112.5}
{"bond": "C-H", "radicals_formed": "CC(=O)Oc1c[c]nc(Cc2ccccc2)c1 + [H] (hydrogen atom)", "bond_dissociation_enthalpy_kcal_per_mol": 107.7}
{"bond": "C-O", "radicals_formed": "CC([O])=O + [c]1ccnc(Cc2ccccc2)c1", "bond_dissociation_enthalpy_kcal_per_mol": 99.6}
{"bond": "C-H", "radicals_formed": "[CH2]C(=O)Oc1ccnc(Cc2ccccc2)c1 + [H] (hydrogen atom)", "bond_dissociation_enthalpy_kcal_per_mol": 98.5}
{"bond": "C-C", "radicals_formed": "[CH3] (methyl radical) + O=[C]Oc1ccnc(Cc2ccccc2)c1", "bond_dissociation_enthalpy_kcal_per_mol": 92.9}
{"bond": "C-C", "radicals_formed": "[CH2]c1cc(OC(C)=O)ccn1 + [c]1ccccc1 (phenyl radical)", "bond_dissociation_enthalpy_kcal_per_mol": 92.2}
{"bond": "C-C", "radicals_formed": "CC(=O)Oc1c[c]ncc1 + [CH2]c1ccccc1 (benzyl radical)", "bond_dissociation_enthalpy_kcal_per_mol": 87.8}
{"bond": "C-H", "radicals_formed": "CC(=O)Oc1ccnc([CH]c2ccccc2)c1 + [H] (hydrogen atom)", "bond_dissociation_enthalpy_kcal_per_mol": 82.1}
{"bond": "C-O", "radicals_formed": "C[C]=O (acetyl radical) + [O]c1ccnc(Cc2ccccc2)c1", "bond_dissociation_enthalpy_kcal_per_mol": 81.4}

**CC(=O)Oc1ccnc(Cl)c1**

{"bond": "C-H", "radicals_formed": "CC(=O)Oc1[c]c(Cl)ncc1 + [H] (hydrogen atom)", "bond_dissociation_enthalpy_kcal_per_mol": 114.8}
{"bond": "C-H", "radicals_formed": "CC(=O)Oc1[c]cnc(Cl)c1 + [H] (hydrogen atom)", "bond_dissociation_enthalpy_kcal_per_mol": 114.6}
{"bond": "C-H", "radicals_formed": "CC(=O)Oc1c[c]nc(Cl)c1 + [H] (hydrogen atom)", "bond_dissociation_enthalpy_kcal_per_mol": 108.7}
{"bond": "C-O", "radicals_formed": "CC([O])=O + Clc1c[c]ccn1", "bond_dissociation_enthalpy_kcal_per_mol": 99.7}
{"bond": "C-H", "radicals_formed": "[CH2]C(=O)Oc1ccnc(Cl)c1 + [H] (hydrogen atom)", "bond_dissociation_enthalpy_kcal_per_mol": 98.5}
{"bond": "C-C", "radicals_formed": "[CH3] (methyl radical) + O=[C]Oc1ccnc(Cl)c1", "bond_dissociation_enthalpy_kcal_per_mol": 93.9}
{"bond": "C-Cl", "radicals_formed": "CC(=O)Oc1c[c]ncc1 + [Cl] (chlorine atom)", "bond_dissociation_enthalpy_kcal_per_mol": 92.8}
{"bond": "C-O", "radicals_formed": "C[C]=O (acetyl radical) + [O]c1ccnc(Cl)c1", "bond_dissociation_enthalpy_kcal_per_mol": 82.4}

**CC(=O)Oc1ccnc(N)c1**

{"bond": "C-H", "radicals_formed": "CC(=O)Oc1[c]cnc(N)c1 + [H] (hydrogen atom)", "bond_dissociation_enthalpy_kcal_per_mol": 115.4}
{"bond": "C-H", "radicals_formed": "CC(=O)Oc1[c]c(N)ncc1 + [H] (hydrogen atom)", "bond_dissociation_enthalpy_kcal_per_mol": 113.3}
{"bond": "C-H", "radicals_formed": "CC(=O)Oc1c[c]nc(N)c1 + [H] (hydrogen atom)", "bond_dissociation_enthalpy_kcal_per_mol": 107.8}
{"bond": "C-N", "radicals_formed": "CC(=O)Oc1c[c]ncc1 + [NH2] (amino radical)", "bond_dissociation_enthalpy_kcal_per_mol": 105.6}
{"bond": "C-O", "radicals_formed": "CC([O])=O + Nc1c[c]ccn1", "bond_dissociation_enthalpy_kcal_per_mol": 99.8}
{"bond": "C-H", "radicals_formed": "[CH2]C(=O)Oc1ccnc(N)c1 + [H] (hydrogen atom)", "bond_dissociation_enthalpy_kcal_per_mol": 98.4}
{"bond": "N-H", "radicals_formed": "CC(=O)Oc1ccnc([NH])c1 + [H] (hydrogen atom)", "bond_dissociation_enthalpy_kcal_per_mol": 95.6}
{"bond": "C-C", "radicals_formed": "[CH3] (methyl radical) + Nc1cc(O[C]=O)ccn1", "bond_dissociation_enthalpy_kcal_per_mol": 92.9}
{"bond": "C-O", "radicals_formed": "C[C]=O (acetyl radical) + Nc1cc([O])ccn1", "bond_dissociation_enthalpy_kcal_per_mol": 81.6}